Calculated enthalpies of isomers (isolated molecules, 298.15 K, from a machine-learned potential, ±0.012 eV)

**C17H23FN4O2**

isomer: enthalpy above the lowest of these (eV)
CO[C@H]1[C@@H](C(C)(C)C)Cc2cc(F)cnc2N1CNc1ncco1: 0.000
CO[C@H]1[C@H](C(C)(C)C)Cc2cc(F)cnc2N1CNc1ncco1: 0.054

**C9H7NOS**

N#Cc1ccc([C@H]2O[C@@H]2S)cc1: 0.000
N#Cc1ccc([C@H]2O[C@H]2S)cc1: 0.002